# Computed electron affinities of radicals (isolated molecules, 298.15 K, ±0.02 eV)

radical                    anion                       electron affinity (eV)
[O]C(=O)c1cccnc1F          O=C([O-])c1cccnc1F          3.858
[O]C(=O)c1cccnc1Cc1ccccc1  O=C([O-])c1cccnc1Cc1ccccc1  3.922